Proton affinity by substituent (calculated, isolated molecules, 298.15 K, machine-learned potential, ±1.8 kJ/mol)

substituent,molecule,product,proton affinity (kJ/mol)
cyano,N#CN1CCNCC1,N#C[NH+]1CCNCC1,812.9
fluoro,FN1CCNCC1,F[NH+]1CCNCC1,878.9
bromo,BrN1CCNCC1,Br[NH+]1CCNCC1,909.6
mercapto,SN1CCNCC1,S[NH+]1CCNCC1,913.7
methoxy,CON1CCNCC1,CO[NH+]1CCNCC1,927.6
vinyl,C=CN1CCNCC1,C=C[NH+]1CCNCC1,934.4
hydroxymethyl,OCN1CCNCC1,OC[NH+]1CCNCC1,951.6
aminomethyl,NCN1CCNCC1,NC[NH+]1CCNCC1,980.2